Isomers of C14H16N4, calculated (isolated molecules, 298.15 K, ±0.8 kcal/mol)

isomer: ΔH relative to the lowest isomer listed (kcal/mol)
CN(c1ccccc1)[C@H]1CCc2nccnc2N1: 2.4
c1cnc2c(c1)C[C@H](NCc1ccncn1)CC2: 0.0
CN(c1ccccc1)[C@H]1CCc2cnnnc2C1: 43.8
c1ccc2nc(/N=N/C3CCCCC3)ncc2c1: 18.1
CNc1cc(/N=C/c2ccc(C)cc2C)cnn1: 25.2
c1ncc2cc(/N=N/C3CCCCC3)ccc2n1: 17.6
CNc1c(C#C[C@H]2CCCN2)ccc2[nH]cnc12: 33.5
Cc1cccc2c1C[C@H](CCc1cncnn1)N2: 18.9